Proton affinities (computed, isolated molecules, 298.15 K, ±1.8 kJ/mol):

CC1CCC(S)C1:

ion formed: atom; proton affinity (kJ/mol)
CC1CCC([SH2+])C1: S; 815.6

Cc1ccc(C#N)nc1:

Cc1ccc(C#N)[nH+]c1: N; 885.6
Cc1ccc(C#[NH+])nc1: N; 812.0

Sc1ccc[nH]1:

[SH2+]c1ccc[nH]1: S; 776.3

N#CC(O)CC=O:

[NH+]#CC(O)CC=O: N; 786.2
N#CC(O)CC=[OH+]: O; 777.2